**Dissociation curves of C1=CC1 and N#Cc1ccccc1, C···C (calculated, isolated molecules, molecules kept rigid in the shapes that they have in contact, zero with the same shapes far apart, machine-learned potential, ±0.1 kcal/mol)**

| distance (Å) | interaction energy (kcal/mol) |
| --- | --- |
| 2.99 | -1.2 |
| 3.19 | -2.7 |
| 3.39 | -3.1 |
| 3.59 | -2.9 |
| 3.79 | -2.5 |
| 4.09 | -1.9 |
| 4.39 | -1.4 |
| 4.89 | -0.8 |
| 5.39 | -0.5 |
| 6.39 | -0.2 |
| 7.39 | -0.1 |
| 9.39 | 0.0 |